**Tautomeric equilibria (computed, gas phase, 298.15 K, from a machine-learned potential, ±1.4 kJ/mol)**

tautomer A: tautomer B; ΔH (A to B) (kJ/mol); ΔG (A to B) (kJ/mol); B at equilibrium (%)
CC1=CCC(=S)S1: Cc1ccc(S)s1; -34.4; -36.8; >99